Calculated positions (Å) and forces (eV/Å, ±0.009), distorted molecules. Atoms in the order of the SMILES, hydrogens last

# COCC(=S)CCCl

Energy above the relaxed shape: 0.96 eV

atom  x (Å)  y (Å)  z (Å)  Fx (eV/Å)  Fy (eV/Å)  Fz (eV/Å)
C1    1.54   -1.50  -0.83  -0.02      -0.02      0.03
O2    0.31   -1.46  -0.14  0.02       0.02       -0.04
C3    -0.65  -0.69  -0.84  0.01       -0.03      0.05
C4    -0.40  0.80   -0.74  -0.19      -0.08      0.04
S5    -0.63  1.78   -2.00  0.02       -0.03      0.04
C6    0.04   1.29   0.61   0.76       1.90       -0.90
C7    -0.82  0.99   1.74   -0.91      -7.55      -0.17
Cl8   -2.53  1.27   1.56   -0.71      0.85       -0.15
H9    1.97   -0.51  -0.95  0.01       0.01       0.00
H10   2.22   -2.11  -0.23  -0.01      0.01       -0.01
H11   1.42   -1.96  -1.82  0.00       0.00       0.00
H12   -0.69  -0.98  -1.90  0.00       0.00       -0.02
H13   -1.62  -0.90  -0.38  0.01       0.00       0.01
H14   0.06   2.38   0.60   0.49       0.27       -0.65
H15   1.06   0.93   0.79   -0.15      -0.03      0.19
H16   -0.48  1.19   2.70   0.63       1.29       1.63
H17   -0.80  -0.31  1.81   0.03       3.38       -0.05

# CP(C)CC(=S)[Si](C)(C)C

Energy above the relaxed shape: 0.16 eV

atom  x (Å)  y (Å)  z (Å)  Fx (eV/Å)  Fy (eV/Å)  Fz (eV/Å)
C1    1.39   0.91   3.11   0.02       -0.03      -0.02
P2    0.50   -0.13  1.89   -0.08      0.08       0.06
C3    -1.06  -0.42  2.82   -0.87      2.02       0.81
C4    -0.08  1.25   0.76   0.02       0.00       -0.01
C5    -0.91  0.68   -0.34  0.02       0.00       0.00
S6    -2.54  0.83   -0.34  -0.02      0.01       0.00
Si7   -0.11  -0.33  -1.74  -0.01      -0.01      -0.01
C8    1.74   -0.10  -1.71  0.01       0.00       0.00
C9    -0.56  -2.12  -1.46  -0.02      -0.01      0.01
C10   -0.80  0.29   -3.36  -0.01      -0.01      -0.01
H11   0.77   1.74   3.46   -0.03      0.01       0.00
H12   1.68   0.29   3.96   0.00       0.00       0.00
H13   2.30   1.31   2.66   0.01       0.00       0.00
H14   -0.84  -1.10  3.64   -0.03      0.07       0.05
H15   -1.79  -0.90  2.17   -0.04      0.09       0.03
H16   -1.52  0.60   3.25   0.99       -2.23      -0.92
H17   -0.63  1.99   1.34   0.01       -0.01      0.01
H18   0.84   1.69   0.36   0.00       -0.01      0.00
H19   2.16   -0.44  -0.76  0.00       0.00       -0.01
H20   2.21   -0.67  -2.51  -0.01      0.01       0.01
H21   2.02   0.95   -1.85  0.00       -0.01      0.00
H22   -0.14  -2.48  -0.52  0.00       0.00       -0.01
H23   -1.64  -2.24  -1.43  0.02       0.01       0.00
H24   -0.17  -2.74  -2.27  0.00       0.01       0.01
H25   -0.40  -0.29  -4.19  0.00       0.01       0.01
H26   -0.55  1.34   -3.52  0.00       0.00       0.00
H27   -1.89  0.19   -3.37  0.01       0.00       0.01

# CC(=O)C/C=C\[C@@H]1C[C@H]1CO

Energy above the relaxed shape: 1.48 eV

atom  x (Å)  y (Å)  z (Å)  Fx (eV/Å)  Fy (eV/Å)  Fz (eV/Å)
C1    -1.52  1.80   2.09   -1.20      -2.51      -4.15
C2    -0.26  1.22   1.60   3.08       1.18       -0.71
O3    0.28   0.22   2.00   -0.70      -1.21      0.53
C4    0.60   2.05   0.61   -2.99      1.94       -0.30
C5    0.04   1.93   -0.78  -1.02      2.04       2.02
C6    -0.01  0.80   -1.39  -0.30      -2.99      -5.18
C7    0.67   -0.48  -1.10  2.05       2.54       2.63
C8    1.11   -1.48  -2.12  -1.31      -0.59      -0.08
C9    0.00   -1.75  -1.09  -3.37      -1.46      -1.23
C10   0.08   -2.75  0.00   3.92       -1.26      -0.15
O11   -0.70  -2.50  1.12   -0.50      -0.27      -0.14
H12   -2.06  1.06   2.59   -0.92      -0.89      1.08
H13   -1.31  2.61   2.61   0.84       3.59       2.70
H14   -2.09  2.13   1.21   0.17       -0.17      0.47
H15   0.59   3.13   0.81   -0.22      -0.26      0.49
H16   1.59   1.80   0.58   2.55       -1.30      0.53
H17   -0.57  2.77   -1.08  0.31       -0.18      -0.43
H18   -0.43  0.76   -2.48  0.19       0.29       1.88
H19   1.35   -0.33  -0.21  -0.43      -0.47      -1.01
H20   1.99   -2.06  -1.97  0.35       0.21       0.02
H21   0.77   -1.35  -3.15  0.22       0.05       0.46
H22   -1.08  -1.76  -1.44  1.35       0.38       -0.17
H23   -0.16  -3.77  -0.37  0.12       0.90       0.32
H24   1.26   -2.75  0.27   -2.26      -0.34      -0.21
H25   -0.37  -1.68  1.47   0.07       0.77       0.63

# CC(C)(C)CC=O

Energy above the relaxed shape: 6.65 eV

atom  x (Å)  y (Å)  z (Å)  Fx (eV/Å)  Fy (eV/Å)  Fz (eV/Å)
C1    0.84   0.70   1.32   -0.96      -1.89      -7.00
C2    -0.33  0.09   0.38   16.81      4.07       -11.21
C3    -0.50  1.06   -0.90  4.18       4.70       -1.18
C4    -1.45  0.01   0.83   -13.50     1.13       14.62
C5    0.13   -1.26  -0.35  1.08       1.72       3.95
C6    1.36   -1.31  -1.21  0.19       6.07       0.51
O7    2.07   -0.35  -1.58  -1.22      -2.18      1.07
H8    1.16   0.02   1.97   0.93       -1.99      3.22
H9    0.53   1.63   1.47   -1.30      3.75       2.16
H10   1.60   0.86   0.54   0.41       -0.23      0.49
H11   0.50   1.20   -1.69  -2.48      -0.47      2.76
H12   -0.74  2.24   -0.61  0.54       -3.02      -0.30
H13   -1.21  0.87   -1.66  -1.45      -1.04      -0.15
H14   -2.25  -0.42  0.51   -4.19      -2.04      -3.49
H15   -1.29  -0.70  1.67   -0.63      0.02       0.88
H16   -2.00  1.01   1.53   1.97       -2.36      -2.22
H17   0.37   -1.82  0.65   -0.86      -0.55      -2.20
H18   -0.73  -1.43  -0.95  -0.59      -1.52      -0.22
H19   1.52   -2.21  -1.59  1.04       -4.17      -1.68